## Computed bonds broken and formed (gas phase, 298.15 K, bond dissociation enthalpies in kJ/mol, machine-learned potential, ±1.9 kJ/mol)

FC(F)(F)CCCCC1CC1 + CCl -> CCCCCC(F)(F)F + ClC1CC1
Broken: C-C in FC(F)(F)CCCCC1CC1 411.6, C-Cl in CCl 349.7
Formed: C-C in CCCCCC(F)(F)F 374.6, C-Cl in ClC1CC1 383.8
ΔH = 761.3 - 758.4 = 2.9 kJ/mol

CSC(=O)C(N)=O + N -> CN + NC(=O)C(=O)S
Broken: C-S in CSC(=O)C(N)=O 324.3, N-H in N 448.6
Formed: C-N in CN 352.4, S-H in NC(=O)C(=O)S 375.3
ΔH = 772.9 - 727.7 = 45.2 kJ/mol

CC(C)C=O + CCl -> CC(C)(C)C=O + Cl
Broken: C-H in CC(C)C=O 358.7, C-Cl in CCl 349.7
Formed: C-C in CC(C)(C)C=O 319.5, H-Cl in Cl 431.1
ΔH = 708.4 - 750.6 = -42.2 kJ/mol